One bond to hydrogen stretched or pressed, computed positions (Å) and forces (meV/Å, ±9). Atoms in the order of the SMILES, hydrogens last

molecule                                   bond    relaxed length (Å)  length (Å)  force on H, away from its neighbour (meV/Å)  energy above the relaxed shape (meV)
C=C[C@@H]1NC(=O)[C@@H]1c1ccc(C(F)(F)F)cc1  N4–H22  1.007               0.885       8259                                         439

# C=C[C@@H]1NC(=O)[C@@H]1c1ccc(C(F)(F)F)cc1

27
positions, forces
C 2.859 -1.431 1.348 7 0 14
C 1.586 -1.582 0.986 -16 -11 2
C 0.460 -1.565 1.960 -79 -57 -4
N -0.458 -2.704 1.852 -1166 7974 -893
C -1.564 -1.981 1.513 136 136 37
O -2.694 -2.289 1.243 -21 -29 -3
C -0.780 -0.659 1.615 -62 79 -36
C -0.700 0.208 0.395 -20 -5 -20
C -1.443 -0.073 -0.748 3 12 11
C -1.323 0.728 -1.881 31 6 21
C -0.454 1.809 -1.872 -20 -14 8
C -0.320 2.695 -3.073 0 16 -11
F -0.973 3.856 -2.910 -7 -7 7
F 0.960 3.008 -3.313 8 0 -10
F -0.806 2.127 -4.181 1 1 13
C 0.286 2.108 -0.730 0 -3 -29
C 0.159 1.310 0.394 14 8 34
H 3.658 -1.445 0.622 3 5 -6
H 3.131 -1.288 2.386 0 2 -3
H 1.322 -1.727 -0.055 5 3 -7
H 0.832 -1.413 2.973 -9 0 -8
H -0.334 -3.575 1.948 1195 -8121 909
H -1.097 -0.080 2.483 4 10 -4
H -2.127 -0.909 -0.750 -3 -9 -4
H -1.899 0.504 -2.766 -4 -2 -13
H 0.959 2.952 -0.728 7 5 2
H 0.741 1.535 1.279 -4 0 -8